Bond dissociation enthalpies (calculated, gas phase, 298.15 K, ±0.02 eV)

FCC=NCBr:

| bond | radicals formed | bond dissociation enthalpy (eV) |
| --- | --- | --- |
| C-F | fluorine atom ([F]) + [CH2]C=NCBr | 4.256 |
| C-C | [CH2]F + [CH]=NCBr | 3.949 |
| C-N | [N]=CCF + [CH2]Br | 3.224 |
| C-Br | [CH2]N=CCF + bromine atom ([Br]) | 2.471 |
| C-H | F[CH]C=NCBr + hydrogen atom ([H]) | 3.743 |
| C-H | FC[C]=NCBr + hydrogen atom ([H]) | 4.278 |
| C-H | FCC=N[CH]Br + hydrogen atom ([H]) | 3.737 |

FCC=NCCc1ccccc1:

| bond | radicals formed | bond dissociation enthalpy (eV) |
| --- | --- | --- |
| C-F | fluorine atom ([F]) + [CH2]C=NCCc1ccccc1 | 4.320 |
| C-C | [CH2]F + [CH]=NCCc1ccccc1 | 3.942 |
| C-N | [N]=CCF + [CH2]Cc1ccccc1 | 3.393 |
| C-C | [CH2]N=CCF + benzyl radical ([CH2]c1ccccc1) | 2.907 |
| C-C | [CH2]CN=CCF + phenyl radical ([c]1ccccc1) | 4.529 |
| C-H | F[CH]C=NCCc1ccccc1 + hydrogen atom ([H]) | 3.798 |
| C-H | FC[C]=NCCc1ccccc1 + hydrogen atom ([H]) | 4.256 |
| C-H | FCC=N[CH]Cc1ccccc1 + hydrogen atom ([H]) | 3.762 |
| C-H | FCC=NC[CH]c1ccccc1 + hydrogen atom ([H]) | 3.928 |
| C-H | FCC=NCCc1[c]cccc1 + hydrogen atom ([H]) | 4.876 |
| C-H | FCC=NCCc1c[c]ccc1 + hydrogen atom ([H]) | 4.879 |
| C-H | FCC=NCCc1cc[c]cc1 + hydrogen atom ([H]) | 4.898 |

FCC=NCF:

| bond | radicals formed | bond dissociation enthalpy (eV) |
| --- | --- | --- |
| C-F | fluorine atom ([F]) + [CH2]C=NCF | 4.298 |
| C-C | [CH2]F + [CH]=NCF | 4.013 |
| C-N | [N]=CCF + [CH2]F | 3.551 |
| C-F | [CH2]N=CCF + fluorine atom ([F]) | 4.520 |
| C-H | F[CH]C=NCF + hydrogen atom ([H]) | 3.775 |
| C-H | FC[C]=NCF + hydrogen atom ([H]) | 4.350 |
| C-H | F[CH]N=CCF + hydrogen atom ([H]) | 3.692 |

FCN=CCC(F)(F)F:

| bond | radicals formed | bond dissociation enthalpy (eV) |
| --- | --- | --- |
| C-F | fluorine atom ([F]) + [CH2]N=CCC(F)(F)F | 4.525 |
| C-N | [CH2]F + [N]=CCC(F)(F)F | 3.563 |
| C-C | [CH]=NCF + [CH2]C(F)(F)F | 4.095 |
| C-C | [CH2]C=NCF + F[C](F)F | 3.838 |
| C-F | FCN=CC[C](F)F + fluorine atom ([F]) | 5.525 |
| C-H | F[CH]N=CCC(F)(F)F + hydrogen atom ([H]) | 3.699 |
| C-H | FCN=[C]CC(F)(F)F + hydrogen atom ([H]) | 4.378 |
| C-H | FCN=C[CH]C(F)(F)F + hydrogen atom ([H]) | 4.009 |

FCN=CCCc1ccccc1:

| bond | radicals formed | bond dissociation enthalpy (eV) |
| --- | --- | --- |
| C-F | fluorine atom ([F]) + [CH2]N=CCCc1ccccc1 | 4.569 |
| C-N | [CH2]F + [N]=CCCc1ccccc1 | 3.522 |
| C-C | [CH]=NCF + [CH2]Cc1ccccc1 | 4.070 |
| C-C | [CH2]C=NCF + benzyl radical ([CH2]c1ccccc1) | 2.901 |
| C-C | [CH2]CC=NCF + phenyl radical ([c]1ccccc1) | 4.496 |
| C-H | F[CH]N=CCCc1ccccc1 + hydrogen atom ([H]) | 3.742 |
| C-H | FCN=[C]CCc1ccccc1 + hydrogen atom ([H]) | 4.301 |
| C-H | FCN=C[CH]Cc1ccccc1 + hydrogen atom ([H]) | 3.809 |
| C-H | FCN=CC[CH]c1ccccc1 + hydrogen atom ([H]) | 3.827 |
| C-H | FCN=CCCc1[c]cccc1 + hydrogen atom ([H]) | 4.876 |
| C-H | FCN=CCCc1c[c]ccc1 + hydrogen atom ([H]) | 4.877 |
| C-H | FCN=CCCc1cc[c]cc1 + hydrogen atom ([H]) | 4.897 |

N#CCC=NCCO:

| bond | radicals formed | bond dissociation enthalpy (eV) |
| --- | --- | --- |
| C-C | [C]#N + [CH2]C=NCCO | 4.653 |
| C-C | [CH2]C#N + [CH]=NCCO | 3.554 |
| C-N | [N]=CCC#N + [CH2]CO | 3.422 |
| C-C | [CH2]N=CCC#N + [CH2]O | 3.320 |
| C-O | [CH2]CN=CCC#N + hydroxyl radical ([OH]) | 4.156 |
| C-H | N#C[CH]C=NCCO + hydrogen atom ([H]) | 3.665 |
| C-H | N#CC[C]=NCCO + hydrogen atom ([H]) | 4.299 |
| C-H | N#CCC=N[CH]CO + hydrogen atom ([H]) | 3.851 |
| C-H | N#CCC=NC[CH]O + hydrogen atom ([H]) | 4.123 |
| O-H | N#CCC=NCC[O] + hydrogen atom ([H]) | 4.596 |

N#CCC=NCCl:

| bond | radicals formed | bond dissociation enthalpy (eV) |
| --- | --- | --- |
| C-C | [C]#N + [CH2]C=NCCl | 4.524 |
| C-C | [CH2]C#N + [CH]=NCCl | 3.578 |
| C-N | [N]=CCC#N + [CH2]Cl | 3.203 |
| C-Cl | [CH2]N=CCC#N + chlorine atom ([Cl]) | 3.072 |
| C-H | N#C[CH]C=NCCl + hydrogen atom ([H]) | 3.685 |
| C-H | N#CC[C]=NCCl + hydrogen atom ([H]) | 4.322 |
| C-H | N#CCC=N[CH]Cl + hydrogen atom ([H]) | 3.682 |

N#CCC=NCN:

| bond | radicals formed | bond dissociation enthalpy (eV) |
| --- | --- | --- |
| C-C | [C]#N + [CH2]C=NCN | 4.683 |
| C-C | [CH2]C#N + [CH]=NCN | 3.540 |
| C-N | [N]=CCC#N + [CH2]N | 3.159 |
| C-N | [CH2]N=CCC#N + amino radical ([NH2]) | 3.337 |
| C-H | N#C[CH]C=NCN + hydrogen atom ([H]) | 3.775 |
| C-H | N#CC[C]=NCN + hydrogen atom ([H]) | 4.271 |
| C-H | N#CCC=N[CH]N + hydrogen atom ([H]) | 3.340 |
| N-H | N#CCC=NC[NH] + hydrogen atom ([H]) | 4.417 |